Dissociation curves (computed, isolated molecules, molecules kept rigid in the shapes that they have in contact, zero with the same shapes far apart, machine-learned potential, ±0.1 kcal/mol):

F[C@@H](Br)CCS and Cc1ccccc1, Br···C

distance (Å): interaction energy (kcal/mol)
- 3.44: -4.7
- 3.64: -6.7
- 3.84: -7.2
- 4.04: -6.9
- 4.24: -6.2
- 4.54: -5.1
- 4.84: -4.0
- 5.34: -2.6
- 5.84: -1.7
- 6.84: -0.8
- 7.84: -0.4
- 9.84: -0.1

NC(N)=[NH2+] and CS(C)=O, H···O

- 1.44: -23.3
- 1.64: -29.3
- 1.84: -30.7
- 2.04: -29.9
- 2.24: -28.0
- 2.54: -24.6
- 2.84: -21.2
- 3.34: -16.4
- 3.84: -12.9
- 4.84: -8.4
- 5.84: -5.9
- 7.84: -3.3